Relaxed molecules: calculated positions (Å); atoms in no particular order

atom x y z
O1 -0.897 0.307 -0.050
H2 0.080 0.326 -2.593
C3 -0.885 -0.680 -0.998
H4 -1.220 -0.776 -3.082
O5 -0.938 -0.253 1.275
O6 -0.821 -1.849 -0.760
C7 1.919 1.665 1.869
H8 0.855 -1.243 0.998
C9 -0.919 -0.032 -2.351
H10 -1.597 0.816 -2.361
C11 1.223 0.686 1.780
H12 0.275 -0.984 2.650
H13 2.524 2.534 1.950
C14 0.403 -0.518 1.673

Bonds of each atom but hydrogen, with their lengths:
O1: C3 1.369, O5 1.439
C3: O1 1.369, O6 1.195, C9 1.501
O5: O1 1.439, C14 1.424
O6: C3 1.195
C7: C11 1.204, H13 1.062
C9: H2 1.088, C3 1.501, H4 1.086, H10 1.086
C11: C7 1.204, C14 1.461
C14: O5 1.424, H8 1.089, C11 1.461, H12 1.090

Double bond: C3=O6
Triple bond: C7#C11

SMILES: C#CCOOC(C)=O

Atoms in the order of the SMILES: C7, C11, C14, O5, O1, C3, C9, O6

---

atom x y z
H1 -3.525 -0.004 -1.249
H2 -2.915 2.545 -1.079
C3 -0.650 0.318 0.426
C4 3.679 -0.654 -0.690
C5 -2.355 1.716 -0.680
C6 2.457 -0.869 0.048
H7 2.187 -1.910 0.230
H8 -1.703 -1.496 -0.065
S9 -0.890 1.998 0.158
H10 0.624 0.282 2.141
C11 -1.663 -0.418 -0.122
C12 0.543 -0.197 1.165
N13 4.667 -0.546 -1.282
N14 1.768 0.122 0.439
C15 -2.648 0.386 -0.758
H16 0.422 -1.275 1.319

Bonds of each atom but hydrogen, with their lengths:
C3: S9 1.718, C11 1.367, C12 1.495
C4: C6 1.444, N13 1.157
C5: H2 1.077, S9 1.711, C15 1.364
C6: C4 1.444, H7 1.091, N14 1.269
S9: C3 1.718, C5 1.711
C11: C3 1.367, H8 1.080, C15 1.422
C12: C3 1.495, H10 1.090, N14 1.459, H16 1.096
N13: C4 1.157
N14: C6 1.269, C12 1.459
C15: H1 1.078, C5 1.364, C11 1.422

Double bond: C6=N14
Triple bond: C4#N13
Aromatic bonds: C3:S9, C3:C11, C5:S9, C5:C15, C11:C15

SMILES: N#C/C=N/Cc1cccs1

Atoms in the order of the SMILES: N13, C4, C6, N14, C12, C3, C11, C15, C5, S9

---

atom x y z
C1 -1.425 0.201 -0.637
H2 -1.382 1.346 1.491
H3 -1.830 2.229 -1.275
H4 1.006 -2.483 1.855
O5 0.153 1.911 -1.352
H6 0.756 1.158 -1.360
H7 -1.339 1.159 -2.588
H8 -0.975 -0.690 -1.074
B9 -0.846 0.564 0.772
C10 1.193 -0.751 0.644
O11 1.502 -0.522 -0.496
O12 0.279 -0.013 1.325
H13 2.532 -2.375 0.934
H14 -2.502 0.037 -0.568
C15 -1.163 1.410 -1.540
C16 1.793 -1.820 1.499
H17 2.250 -1.361 2.373

Bonds of each atom but hydrogen, with their lengths:
C1: H8 1.090, B9 1.566, H14 1.092, C15 1.532
O5: H6 0.965, C15 1.421
B9: C1 1.566, H2 1.190, O12 1.380
C10: O11 1.203, O12 1.358, C16 1.495
O11: C10 1.203
O12: B9 1.380, C10 1.358
C15: C1 1.532, H3 1.089, O5 1.421, H7 1.092
C16: H4 1.089, C10 1.495, H13 1.083, H17 1.088

Double bond: C10=O11

SMILES: CC(=O)OBCCO

Atoms in the order of the SMILES: C16, C10, O11, O12, B9, C1, C15, O5